Bonds broken and formed, computed (isolated molecules, 298.15 K, bond dissociation enthalpies in kJ/mol, from a machine-learned potential, ±2 kJ/mol)

O=[N+]([O-])CC(CO)CCl + hydrogen chloride, Cl -> OCCl + O=[N+]([O-])CCCCl
Broken: C-C in O=[N+]([O-])CC(CO)CCl 361, Cl-H in hydrogen chloride, Cl 431
Formed: C-Cl in OCCl 348, C-H in O=[N+]([O-])CCCCl 419
ΔH = 792 - 767 = 25 kJ/mol